# Reaction enthalpies from bond strengths, calculated (gas phase, 298.15 K, bond dissociation enthalpies in kcal/mol, from a machine-learned potential, ±0.4 kcal/mol)

C=NCC + methane (C) → ethane (CC) + C=NC: ΔH 4.2 kcal/mol
  broken: C-C in C=NCC 78.0, C-H in methane (C) 104.7
  formed: C-C in ethane (CC) 90.0, C-H in C=NC 88.5

C=NCC(=O)O + hydrogen sulfide (S) → O=C(O)S + C=NC: ΔH 3.1 kcal/mol
  broken: C-C in C=NCC(=O)O 78.8, S-H in hydrogen sulfide (S) 90.9
  formed: C-S in O=C(O)S 78.1, C-H in C=NC 88.5

C=NCC(C)(C)C + chloromethane (CCl) → methane (C) + CC(C)(C)CN=CCl: ΔH -11.4 kcal/mol
  broken: H-C in C=NCC(C)(C)C 96.8, C-Cl in chloromethane (CCl) 83.6
  formed: H-C in methane (C) 104.7, C-Cl in CC(C)(C)CN=CCl 87.1

C=NCC(F)F + hydrogen bromide (Br) → FC(F)CBr + C=N: ΔH 4.2 kcal/mol
  broken: C-N in C=NCC(F)F 74.9, Br-H in hydrogen bromide (Br) 87.2
  formed: C-Br in FC(F)CBr 70.1, N-H in C=N 87.8

C=NCC1CC1 + methane (C) → methylcyclopropane (CC1CC1) + C=NC: ΔH 4.2 kcal/mol
  broken: C-C in C=NCC1CC1 86.5, C-H in methane (C) 104.7
  formed: C-C in methylcyclopropane (CC1CC1) 98.5, C-H in C=NC 88.5

C=NCC1CCC1 + hydrogen fluoride (F) → fluoromethylcyclobutane (FCC1CCC1) + C=N: ΔH 9.2 kcal/mol
  broken: C-N in C=NCC1CCC1 72.9, F-H in hydrogen fluoride (F) 136.3
  formed: C-F in fluoromethylcyclobutane (FCC1CCC1) 112.2, N-H in C=N 87.8